Conformers (computed, gas phase, atoms numbered as in the SMILES, hydrogens last, machine-learned potential, ±0.004 eV):

CS/C=N/OC(=O)CCc1ccccc1:

conformer,shape,relative energy (eV)
1,C1-S2-C3-N4 0°; C3-N4-O5-C6 176°; N4-O5-C6-O7 -3°; O5-C6-C8-C9 151°; C6-C8-C9-C10 -71°,0.000
2,C1-S2-C3-N4 0°; C3-N4-O5-C6 -179°; N4-O5-C6-O7 0°; O5-C6-C8-C9 180°; C6-C8-C9-C10 180°,0.020
3,C1-S2-C3-N4 0°; C3-N4-O5-C6 178°; N4-O5-C6-O7 179°; O5-C6-C8-C9 -179°; C6-C8-C9-C10 179°,0.040
4,C1-S2-C3-N4 0°; C3-N4-O5-C6 176°; N4-O5-C6-O7 0°; O5-C6-C8-C9 93°; C6-C8-C9-C10 177°,0.047
5,C1-S2-C3-N4 0°; C3-N4-O5-C6 -178°; N4-O5-C6-O7 -178°; O5-C6-C8-C9 171°; C6-C8-C9-C10 -78°,0.048

CS/C=N\OC(=O)CCc1ccccc1:

conformer,shape,relative energy (eV)
1,C1-S2-C3-N4 -179°; C3-N4-O5-C6 172°; N4-O5-C6-O7 -4°; O5-C6-C8-C9 142°; C6-C8-C9-C10 -69°,0.000
2,C1-S2-C3-N4 -179°; C3-N4-O5-C6 179°; N4-O5-C6-O7 -3°; O5-C6-C8-C9 153°; C6-C8-C9-C10 -72°,0.000
3,C1-S2-C3-N4 179°; C3-N4-O5-C6 -179°; N4-O5-C6-O7 1°; O5-C6-C8-C9 -173°; C6-C8-C9-C10 -180°,0.019
4,C1-S2-C3-N4 180°; C3-N4-O5-C6 178°; N4-O5-C6-O7 176°; O5-C6-C8-C9 -170°; C6-C8-C9-C10 74°,0.026
5,C1-S2-C3-N4 -179°; C3-N4-O5-C6 -179°; N4-O5-C6-O7 -1°; O5-C6-C8-C9 -84°; C6-C8-C9-C10 -177°,0.041

CS/C=N/OC(=O)CF:

conformer,shape,relative energy (eV)
1,C1-S2-C3-N4 0°; C3-N4-O5-C6 -179°; N4-O5-C6-O7 0°; O5-C6-C8-F9 0°,0.000
2,C1-S2-C3-N4 0°; C3-N4-O5-C6 -180°; N4-O5-C6-O7 -180°; O5-C6-C8-F9 -180°,0.006
3,C1-S2-C3-N4 0°; C3-N4-O5-C6 179°; N4-O5-C6-O7 0°; O5-C6-C8-F9 -180°,0.011
4,C1-S2-C3-N4 2°; C3-N4-O5-C6 172°; N4-O5-C6-O7 170°; O5-C6-C8-F9 -59°,0.095
5,C1-S2-C3-N4 -180°; C3-N4-O5-C6 180°; N4-O5-C6-O7 180°; O5-C6-C8-F9 -180°,0.132

CS/C=N\OC(=O)CF:

conformer,shape,relative energy (eV)
1,C1-S2-C3-N4 180°; C3-N4-O5-C6 -180°; N4-O5-C6-O7 -180°; O5-C6-C8-F9 180°,0.000
2,C1-S2-C3-N4 180°; C3-N4-O5-C6 180°; N4-O5-C6-O7 0°; O5-C6-C8-F9 -180°,0.030
3,C1-S2-C3-N4 180°; C3-N4-O5-C6 180°; N4-O5-C6-O7 0°; O5-C6-C8-F9 0°,0.031

CS/C=N/OC(=O)CN:

conformer,shape,relative energy (eV)
1,C1-S2-C3-N4 0°; C3-N4-O5-C6 -179°; N4-O5-C6-O7 0°; O5-C6-C8-N9 179°; C6-C8-N9-H16 57°,0.000
2,C1-S2-C3-N4 0°; C3-N4-O5-C6 180°; N4-O5-C6-O7 -180°; O5-C6-C8-N9 -180°; C6-C8-N9-H16 57°,0.018
3,C1-S2-C3-N4 -1°; C3-N4-O5-C6 -178°; N4-O5-C6-O7 3°; O5-C6-C8-N9 -159°; C6-C8-N9-H16 -38°,0.057
4,C1-S2-C3-N4 0°; C3-N4-O5-C6 179°; N4-O5-C6-O7 177°; O5-C6-C8-N9 -171°; C6-C8-N9-H16 -24°,0.080
5,C1-S2-C3-N4 0°; C3-N4-O5-C6 175°; N4-O5-C6-O7 -179°; O5-C6-C8-N9 69°; C6-C8-N9-H16 59°,0.091

CS/C=N\OC(=O)Cc1ccc(C)cc1:

conformer,shape,relative energy (eV)
1,C1-S2-C3-N4 180°; C3-N4-O5-C6 -169°; N4-O5-C6-O7 0°; O5-C6-C8-C9 -75°; C6-C8-C9-C10 -90°,0.000
2,C1-S2-C3-N4 179°; C3-N4-O5-C6 -169°; N4-O5-C6-O7 0°; O5-C6-C8-C9 -75°; C6-C8-C9-C10 96°,0.001
3,C1-S2-C3-N4 -179°; C3-N4-O5-C6 178°; N4-O5-C6-O7 -4°; O5-C6-C8-C9 -84°; C6-C8-C9-C10 -80°,0.002
4,C1-S2-C3-N4 -180°; C3-N4-O5-C6 -171°; N4-O5-C6-O7 -1°; O5-C6-C8-C9 -78°; C6-C8-C9-C10 103°,0.003
5,C1-S2-C3-N4 178°; C3-N4-O5-C6 -166°; N4-O5-C6-O7 0°; O5-C6-C8-C9 -72°; C6-C8-C9-C10 -81°,0.003